Electron affinities of radicals (computed, gas phase, 298.15 K, machine-learned potential, ±0.02 eV)

radical                 anion                    electron affinity (eV)
[NH]CCC#CC[N+](=O)[O-]  [NH-]CCC#CC[N+](=O)[O-]  1.236